# Calculated conformers (isolated molecules, atoms numbered as in the SMILES, hydrogens last, ±0.4 kJ/mol)

## N#Cn1nc(Cl)nc1N(N)C=O

| conformer | shape | relative energy (kJ/mol) |
| --- | --- | --- |
| 1 | N7-C8-N9-N10 179°; C8-N9-N10-H13 -122°; C8-N9-C11-O12 -180° | 0.00 |
| 2 | N7-C8-N9-N10 -20°; C8-N9-N10-H13 -70°; C8-N9-C11-O12 9° | 8.17 |
| 3 | N7-C8-N9-N10 37°; C8-N9-N10-H13 145°; C8-N9-C11-O12 174° | 18.94 |
| 4 | N7-C8-N9-N10 179°; C8-N9-N10-H13 -62°; C8-N9-C11-O12 180° | 24.46 |

## COC[N@]1C[C@H]1OC(F)(F)F

| conformer | shape | relative energy (kJ/mol) |
| --- | --- | --- |
| 1 | C1-O2-C3-N4 -179°; O2-C3-N4-C5 34°; C5-C6-O7-C8 161°; C6-O7-C8-F9 -177° | 0.00 |
| 2 | C1-O2-C3-N4 68°; O2-C3-N4-C5 152°; C5-C6-O7-C8 159°; C6-O7-C8-F9 179° | 1.81 |
| 3 | C1-O2-C3-N4 179°; O2-C3-N4-C5 33°; C5-C6-O7-C8 -91°; C6-O7-C8-F9 -179° | 2.52 |
| 4 | C1-O2-C3-N4 -67°; O2-C3-N4-C5 -87°; C5-C6-O7-C8 162°; C6-O7-C8-F9 -176° | 3.11 |
| 5 | C1-O2-C3-N4 66°; O2-C3-N4-C5 152°; C5-C6-O7-C8 -87°; C6-O7-C8-F9 -57° | 5.20 |